Distorted molecules: computed positions (Å) and forces (eV/Å, ±0.009); atoms in the order of the SMILES, hydrogens last

**CC#C[C@H]1C=CCC[C@H]1c1ccncc1**

Energy above the relaxed shape: 1.29 eV

C1: at (3.82, 0.40, -0.15); force (-0.01, 0.00, 0.02)
C2: at (2.41, 0.67, -0.41); force (0.02, -0.02, -0.01)
C3: at (1.24, 0.90, -0.61); force (-0.04, 0.03, 0.06)
C4: at (-0.19, 1.15, -0.86); force (0.43, 0.55, 0.59)
C5: at (-0.45, 1.25, -2.35); force (2.76, 3.63, 4.15)
C6: at (-1.04, 0.28, -2.84); force (-3.13, -1.26, -10.63)
C7: at (-1.57, -0.98, -2.45); force (-0.34, -1.74, 2.22)
C8: at (-0.99, -1.22, -1.06); force (-0.29, -0.79, 0.55)
C9: at (-1.09, 0.06, -0.24); force (0.03, 0.03, 0.00)
C10: at (-0.81, -0.12, 1.23); force (0.00, -0.01, -0.05)
C11: at (0.08, -1.07, 1.72); force (0.00, -0.01, -0.02)
C12: at (0.31, -1.14, 3.09); force (0.02, 0.00, 0.03)
N13: at (-0.27, -0.35, 3.99); force (0.02, -0.03, 0.00)
C14: at (-1.12, 0.56, 3.51); force (-0.01, 0.01, -0.03)
C15: at (-1.42, 0.71, 2.16); force (-0.02, 0.02, 0.02)
H16: at (3.93, -0.23, 0.73); force (0.00, 0.01, -0.01)
H17: at (4.28, -0.11, -0.99); force (0.01, 0.00, 0.00)
H18: at (4.36, 1.33, 0.02); force (0.01, 0.00, 0.00)
H19: at (-0.44, 2.10, -0.40); force (0.01, 0.00, 0.10)
H20: at (-0.08, 2.14, -2.84); force (-0.19, -0.27, -0.21)
H21: at (-1.24, 0.46, -4.11); force (0.48, -0.54, 3.29)
H22: at (-1.31, -1.81, -3.12); force (0.14, 0.29, -0.14)
H23: at (-2.66, -0.96, -2.40); force (0.04, 0.10, -0.05)
H24: at (-1.51, -2.04, -0.57); force (0.07, -0.02, 0.12)
H25: at (0.06, -1.50, -1.15); force (0.01, 0.00, -0.02)
H26: at (-2.12, 0.44, -0.33); force (-0.01, 0.00, 0.01)
H27: at (0.60, -1.75, 1.05); force (-0.01, 0.01, 0.01)
H28: at (1.00, -1.88, 3.48); force (-0.01, 0.01, 0.00)
H29: at (-1.59, 1.20, 4.25); force (0.00, 0.00, 0.01)
H30: at (-2.12, 1.47, 1.85); force (0.00, -0.01, 0.00)

**COC(=O)[C@H]1COC(=O)[C@H]1C(F)(F)F**

Energy above the relaxed shape: 2.27 eV

C1: at (-1.81, -2.67, -0.18); force (-1.14, -0.14, -2.39)
O2: at (-1.50, -1.28, -0.47); force (-1.09, -2.98, -0.78)
C3: at (-0.88, -0.78, 0.54); force (0.14, 6.38, -4.02)
O4: at (-0.66, -1.14, 1.60); force (0.93, -3.29, 5.18)
C5: at (-0.56, 0.67, 0.11); force (5.25, -0.15, 3.25)
C6: at (-0.06, 1.60, 1.36); force (-5.29, 2.92, -3.42)
O7: at (0.66, 2.76, 0.70); force (-0.61, -3.30, -0.09)
C8: at (1.13, 2.28, -0.53); force (2.13, 2.68, 1.00)
O9: at (1.84, 3.03, -1.17); force (-1.36, -1.72, 0.24)
C10: at (0.75, 0.83, -0.76); force (-5.77, 1.76, -4.49)
C11: at (1.79, -0.13, -0.62); force (3.89, 2.24, -1.90)
F12: at (2.32, 0.01, 0.57); force (0.71, -0.85, 1.34)
F13: at (1.50, -1.32, -0.93); force (-1.39, -3.33, 0.41)
F14: at (2.80, 0.17, -1.55); force (-0.44, 0.29, 0.95)
H15: at (-2.33, -3.10, -1.09); force (0.47, 0.64, 1.02)
H16: at (-0.92, -3.21, -0.02); force (1.06, -0.55, 0.20)
H17: at (-2.42, -2.73, 0.68); force (-0.68, -0.06, 0.73)
H18: at (-1.35, 1.07, -0.37); force (-2.24, 1.39, -1.46)
H19: at (0.43, 1.06, 2.07); force (2.03, -1.12, 1.75)
H20: at (-1.03, 2.09, 1.81); force (2.05, -0.92, -0.58)
H21: at (0.37, 0.77, -1.95); force (1.32, 0.12, 3.05)

**C#C/C(=C/C=C)C(=O)CF**

Energy above the relaxed shape: 0.36 eV

C1: at (0.93, -2.20, -1.88); force (0.02, -0.04, -0.03)
C2: at (0.56, -1.33, -1.13); force (-0.01, 0.01, 0.01)
C3: at (0.12, -0.29, -0.26); force (0.03, -0.05, -0.02)
C4: at (0.32, -0.42, 1.08); force (-0.06, 0.00, -0.61)
C5: at (-0.05, 0.50, 2.13); force (-0.28, 0.01, -3.02)
C6: at (0.25, 0.12, 3.33); force (-1.18, 3.33, 5.31)
C7: at (-0.55, 0.89, -0.89); force (0.04, -0.04, 0.01)
O8: at (-0.98, 1.84, -0.27); force (-0.02, 0.03, 0.03)
C9: at (-0.65, 0.85, -2.40); force (-0.01, -0.02, -0.03)
F10: at (-1.25, 1.98, -2.87); force (-0.01, 0.01, 0.00)
H11: at (1.26, -2.97, -2.54); force (-0.01, 0.01, 0.01)
H12: at (0.81, -1.33, 1.40); force (-0.02, 0.04, -0.02)
H13: at (-0.53, 1.42, 1.87); force (0.02, -0.02, 0.18)
H14: at (0.70, -0.74, 3.68); force (0.82, -1.64, 0.01)
H15: at (-0.04, 0.86, 4.22); force (0.66, -1.66, -1.86)
H16: at (0.35, 0.77, -2.84); force (0.00, 0.00, 0.01)
H17: at (-1.23, -0.02, -2.71); force (0.01, 0.01, 0.01)

**CC(=O)OC(=N)Cc1ccc(F)cc1**

Energy above the relaxed shape: 0.70 eV

C1: at (2.72, -0.35, -1.07); force (0.01, 0.03, 0.01)
C2: at (1.41, 0.03, -1.68); force (-0.03, -0.04, -0.04)
O3: at (0.79, -0.61, -2.49); force (0.03, 0.03, 0.03)
O4: at (0.99, 1.23, -1.20); force (0.00, 0.03, 0.00)
C5: at (-0.33, 1.64, -1.44); force (0.01, -0.01, 0.01)
N6: at (-0.57, 2.82, -1.82); force (0.00, -0.02, 0.01)
C7: at (-1.41, 0.66, -1.08); force (-0.01, -0.03, -0.06)
C8: at (-1.15, -0.03, 0.23); force (0.10, -0.26, 0.34)
C9: at (-0.84, -1.39, 0.27); force (0.59, -2.09, 1.27)
C10: at (-0.54, -2.16, 1.49); force (-2.52, 11.25, -0.45)
C11: at (-0.62, -1.28, 2.64); force (0.41, -2.43, -1.31)
F12: at (-0.36, -1.89, 3.82); force (-0.01, 0.21, 0.40)
C13: at (-0.92, 0.07, 2.65); force (0.02, -0.25, -0.32)
C14: at (-1.18, 0.69, 1.43); force (0.00, 0.01, 0.01)
H15: at (3.12, -1.22, -1.57); force (0.00, -0.01, -0.01)
H16: at (2.55, -0.57, -0.01); force (-0.01, -0.01, 0.01)
H17: at (3.41, 0.48, -1.13); force (0.00, -0.01, 0.00)
H18: at (0.30, 3.31, -2.00); force (0.00, 0.01, 0.00)
H19: at (-2.34, 1.24, -1.04); force (0.02, -0.02, 0.01)
H20: at (-1.49, -0.07, -1.88); force (0.00, 0.01, 0.01)
H21: at (-0.81, -1.96, -0.65); force (-0.05, 0.13, -0.20)
H22: at (-0.34, -3.08, 1.53); force (1.44, -6.46, 0.26)
H23: at (-0.95, 0.61, 3.58); force (0.02, -0.06, 0.02)
H24: at (-1.42, 1.74, 1.41); force (-0.01, 0.02, 0.00)

**COC[C@H]1C(=O)NC(=O)[C@H]1CC(C)=O**

Energy above the relaxed shape: 0.15 eV

C1: at (-1.76, 2.08, -1.29); force (-1.35, -1.55, 2.88)
O2: at (-1.08, 0.86, -1.14); force (-0.02, -0.07, 0.07)
C3: at (-1.53, 0.15, 0.00); force (0.05, 0.00, -0.01)
C4: at (-0.87, -1.22, -0.02); force (-0.01, 0.03, 0.00)
C5: at (-1.26, -1.90, -1.32); force (0.01, -0.01, -0.03)
O6: at (-2.37, -2.23, -1.67); force (0.00, 0.00, 0.01)
N7: at (-0.11, -2.05, -2.07); force (0.00, 0.00, 0.04)
C8: at (1.03, -1.57, -1.47); force (0.00, 0.01, -0.02)
O9: at (2.11, -1.48, -1.99); force (0.00, 0.00, 0.00)
C10: at (0.67, -1.23, -0.03); force (0.00, -0.04, 0.00)
C11: at (1.40, 0.00, 0.46); force (0.04, -0.01, 0.01)
C12: at (1.28, 0.19, 1.96); force (-0.01, 0.01, -0.02)
C13: at (1.97, 1.40, 2.54); force (0.00, 0.00, -0.01)
O14: at (0.65, -0.58, 2.65); force (-0.01, -0.02, 0.01)
H15: at (-1.60, 2.73, -0.42); force (-0.03, -0.02, 0.07)
H16: at (-1.39, 2.53, -2.11); force (1.38, 1.66, -3.07)
H17: at (-2.83, 1.92, -1.42); force (-0.02, -0.01, 0.07)
H18: at (-1.28, 0.69, 0.92); force (0.00, 0.00, -0.01)
H19: at (-2.61, 0.02, -0.04); force (-0.01, 0.00, 0.00)
H20: at (-1.27, -1.79, 0.82); force (0.00, -0.01, 0.01)
H21: at (-0.12, -2.39, -3.02); force (0.00, 0.00, -0.01)
H22: at (1.01, -2.08, 0.56); force (0.00, 0.01, 0.00)
H23: at (1.05, 0.90, -0.04); force (-0.01, 0.01, -0.01)
H24: at (2.46, -0.08, 0.21); force (-0.01, 0.00, 0.01)
H25: at (1.88, 1.39, 3.62); force (0.00, 0.00, 0.01)
H26: at (3.02, 1.41, 2.24); force (0.00, 0.00, 0.00)
H27: at (1.51, 2.30, 2.14); force (0.00, 0.00, 0.00)

**NC(=O)C[C@H](Br)Cc1ccccc1**

Energy above the relaxed shape: 3.96 eV

N1: at (1.54, -1.72, -3.17); force (-0.07, -1.74, 2.38)
C2: at (1.26, -0.79, -2.09); force (-0.82, -3.55, -5.46)
O3: at (1.16, 0.34, -2.45); force (0.40, 2.88, 0.84)
C4: at (0.77, -1.42, -0.89); force (6.93, -0.76, 2.67)
C5: at (-0.58, -1.36, -0.64); force (-4.85, -4.79, 2.29)
Br6: at (-1.52, -2.58, -2.05); force (0.25, 0.58, 0.73)
C7: at (-1.31, -0.16, -0.51); force (-3.97, 4.37, -3.40)
C8: at (-0.72, 0.66, 0.58); force (-3.64, 0.00, 5.83)
C9: at (-1.41, 0.47, 2.00); force (5.93, 3.69, -5.00)
C10: at (-1.00, 1.25, 3.02); force (2.24, -0.21, 2.06)
C11: at (0.17, 2.07, 2.89); force (-0.09, 0.51, -2.68)
C12: at (0.82, 2.28, 1.54); force (-1.56, 1.40, 5.15)
C13: at (0.23, 1.66, 0.50); force (0.50, -1.99, -3.11)
H14: at (1.29, -2.75, -3.17); force (0.47, 2.19, 0.42)
H15: at (1.62, -1.32, -4.06); force (0.05, 0.57, -0.75)
H16: at (1.31, -0.77, -0.04); force (-1.03, -1.63, -1.25)
H17: at (1.13, -2.52, -0.83); force (-0.37, 2.05, 0.04)
H18: at (-0.78, -1.96, 0.34); force (0.26, 0.66, -1.80)
H19: at (-2.55, -0.31, -0.53); force (3.43, 0.16, 0.84)
H20: at (-1.24, 0.48, -1.49); force (0.22, -1.12, 1.47)
H21: at (-2.18, -0.12, 1.94); force (-4.49, -3.60, 0.35)
H22: at (-1.30, 1.00, 4.08); force (-0.19, 0.73, -1.35)
H23: at (0.40, 2.67, 3.77); force (0.54, -0.21, -0.45)
H24: at (1.56, 3.11, 1.44); force (-0.47, -1.03, -0.01)
H25: at (0.60, 1.68, -0.53); force (0.36, 0.84, 0.20)